Calculated conformers of CC(=O)NC1=C[C@H]1c1ccc(Cl)cc1 (gas phase, atoms numbered as in the SMILES, hydrogens last, from a machine-learned potential, ±0.1 kcal/mol)

| conformer | shape | energy above the lowest (kcal/mol) |
| --- | --- | --- |
| 1 | C1-C2-N4-C5 -2°; C2-N4-C5-C6 -178°; C6-C7-C8-C9 -153° | 0.00 |
| 2 | C1-C2-N4-C5 0°; C2-N4-C5-C6 2°; C6-C7-C8-C9 -154° | 0.04 |
| 3 | C1-C2-N4-C5 -1°; C2-N4-C5-C6 -2°; C6-C7-C8-C9 -62° | 3.11 |